Conformers of CC(C)/C=C\c1cccc(-c2ccc(F)cc2)c1 (calculated, gas phase, atoms numbered as in the SMILES, hydrogens last, ±0.1 kcal/mol)

conformer: shape | ΔE (kcal/mol)
1: C1-C2-C4-C5 -110°; C4-C5-C6-C7 -140°; C9-C10-C11-C12 142° | 0.00
2: C1-C2-C4-C5 -127°; C4-C5-C6-C7 140°; C9-C10-C11-C12 140° | 0.18
3: C1-C2-C4-C5 -127°; C4-C5-C6-C7 -42°; C9-C10-C11-C12 142° | 0.37